Conformers of C[C@@H](Cc1cccc([Si](C)(C)C)c1)c1ccc2c(c1)CCSCN2, computed (gas phase, atoms numbered as in the SMILES, hydrogens last, machine-learned potential, ±0.1 kcal/mol):

| conformer | shape | relative energy (kcal/mol) |
| --- | --- | --- |
| 1 | C1-C2-C3-C4 -175°; C2-C3-C4-C5 89°; C7-C8-Si9-C10 161°; C1-C2-C14-C15 133° | 0.00 |
| 2 | C1-C2-C3-C4 -172°; C2-C3-C4-C5 88°; C7-C8-Si9-C10 128°; C1-C2-C14-C15 -54° | 2.03 |
| 3 | C1-C2-C3-C4 67°; C2-C3-C4-C5 87°; C7-C8-Si9-C10 111°; C1-C2-C14-C15 150° | 2.23 |
| 4 | C1-C2-C3-C4 -175°; C2-C3-C4-C5 -93°; C7-C8-Si9-C10 143°; C1-C2-C14-C15 129° | 2.50 |
| 5 | C1-C2-C3-C4 -65°; C2-C3-C4-C5 100°; C7-C8-Si9-C10 -58°; C1-C2-C14-C15 -71° | 3.37 |